Reaction enthalpies from bond strengths (calculated, isolated molecules, 298.15 K, bond dissociation enthalpies in kJ/mol, from a machine-learned potential, ±2 kJ/mol)

CCC(O)C(=O)OCCl + C → CCC(O)C(C)=O + OCCl; broken C-O in CCC(O)C(=O)OCCl 408.9, C-H in C 438.0; formed C-C in CCC(O)C(C)=O 364.6, O-H in OCCl 440.0; ΔH 846.9 - 804.6 = 42.3 kJ/mol